## Reaction energies, computed (isolated molecules, 298.15 K, ±4 kJ/mol)

reaction: heat of reaction (kJ/mol) | ΔG (kJ/mol)
- O=C(OCc1ccccc1)c1cccc(Br)c1 + Cl = O=C(OCc1ccccc1)c1cccc(Cl)c1 + Br: 4 | 4
- O=C(OCc1ccccc1)c1cccc(Br)c1 + O[N+](=O)[O-] = O=C(OCc1ccccc1)c1ccc([N+](=O)[O-])c(Br)c1 + O: -95 | -88
- O=C(OCc1ccccc1)c1cccc(Br)c1 + ClCl = O=C(OC(Cl)c1ccccc1)c1cccc(Br)c1 + Cl: -121 | -120
- O=C(OCc1ccccc1)c1cccc(Br)c1 + O = O=C(O)c1cccc(Br)c1 + OCc1ccccc1: 20 | 7